Computed acidities (isolated molecules, 298.15 K, from a machine-learned potential, ±0.6 kcal/mol):

CC(C)C1CCC(=O)C(C(F)(F)F)C1:

ion formed: atom; deprotonation enthalpy (kcal/mol)
CC(C)C1CCC(=O)[C-](C(F)(F)F)C1: C; 351.1
CC(C)C1C[CH-]C(=O)C(C(F)(F)F)C1: C; 358.4

C#CCC=CC(=O)CC(N)=O:

C#CCC=CC(=O)[CH-]C(N)=O: C; 336.7
C#CCC=CC(=O)CC([NH-])=O: N; 353.4
[C-]#CCC=CC(=O)CC(N)=O: C; 368.7

NCc1cnc(-c2ccccc2)cn1:

[NH-]Cc1cnc(-c2ccccc2)cn1: N; 380.8